Geometry and vibrations (computed, gas phase, Å, at the energy minimum)

C#CNc1cnnnc1C#Cc1nnno1, C8H3N7O

Frequencies (harmonic, cm-1): 24, 31, 52, 75, 108, 124, 146, 208, 265, 327, 330, 403, 414, 427, 432, 483, 489, 538, 584, 607, 653, 663, 681, 703, 705, 745, 796, 832, 889, 938, 969, 972, 1044, 1077, 1086, 1130, 1219, 1267, 1358, 1388, 1407, 1426, 1475, 1562, 1587, 1617, 2217, 2305, 3202, 3467, 3590
Zero-point energy: 293.3 kJ/mol
Entropy at 298.15 K (vibrations below 60 cm^-1 counted as 60): 491.4 J/(mol K)
Rotational constants (GHz): 0.976, 0.260, 0.205

19
C#CNc1cnnnc1C#Cc1nnno1
C 1.804 1.069 3.513
C 1.272 0.785 2.472
N 0.669 0.495 1.302
C 0.076 1.446 0.517
C 0.047 2.803 0.835
N -0.536 3.696 0.051
N -1.124 3.322 -1.085
N -1.136 2.063 -1.451
C -0.556 1.126 -0.685
C -0.600 -0.225 -1.133
C -0.575 -1.401 -1.411
C -0.542 -2.777 -1.724
N 0.041 -3.710 -1.030
N -0.221 -4.854 -1.749
N -0.895 -4.627 -2.774
O -1.147 -3.228 -2.815
H 2.278 1.305 4.433
H 0.641 -0.465 0.994
H 0.503 3.177 1.741

C#CNc1cnsc1/C=N/c1cc2c(c(C(C)=O)c1)CC2, C16H13N3OS

Frequencies (harmonic, cm-1): 17, 37, 44, 50, 66, 91, 123, 130, 142, 158, 181, 195, 215, 237, 246, 301, 322, 341, 357, 377, 405, 434, 442, 468, 492, 516, 530, 540, 562, 591, 600, 637, 670, 681, 686, 696, 714, 744, 774, 797, 821, 876, 888, 899, 910, 922, 937, 983, 986, 996, 1019, 1040, 1047, 1094, 1098, 1145, 1180, 1189, 1197, 1207, 1217, 1241, 1266, 1268, 1294, 1363, 1383, 1397, 1405, 1449, 1455, 1465, 1472, 1476, 1484, 1489, 1504, 1607, 1633, 1641, 1653, 1748, 2207, 3045, 3064, 3064, 3073, 3113, 3116, 3130, 3166, 3194, 3196, 3217, 3470, 3475
Zero-point energy: 666.8 kJ/mol
Entropy at 298.15 K (vibrations below 60 cm^-1 counted as 60): 600.2 J/(mol K)
Rotational constants (GHz): 0.513, 0.132, 0.111

34
C#CNc1cnsc1/C=N/c1cc2c(c(C(C)=O)c1)CC2
C -1.369 -0.249 6.207
C -0.808 0.012 5.173
N -0.168 0.314 4.034
C 0.901 1.180 3.984
C 1.474 1.858 5.091
N 2.498 2.643 4.817
S 2.826 2.606 3.213
C 1.571 1.506 2.816
C 1.291 1.028 1.488
N 0.342 0.184 1.282
C 0.077 -0.210 -0.048
C -0.257 -1.559 -0.262
C -0.513 -1.921 -1.567
C -0.485 -1.011 -2.620
C -0.188 0.329 -2.423
C -0.162 1.364 -3.497
C -0.506 0.922 -4.894
O 0.128 2.516 -3.246
C 0.095 0.707 -1.102
C -0.864 -2.063 -3.650
C -0.891 -3.088 -2.458
H -1.874 -0.483 7.110
H -0.443 -0.088 3.144
H 1.128 1.769 6.110
H 1.913 1.397 0.670
H -0.286 -2.243 0.575
H -0.448 1.774 -5.564
H 0.181 0.143 -5.223
H -1.510 0.499 -4.917
H 0.297 1.752 -0.908
H -0.109 -2.269 -4.407
H -1.826 -1.913 -4.139
H -0.148 -3.879 -2.528
H -1.867 -3.528 -2.262

C#CNc1n[nH]c(F)n1, C4H3FN4

Frequencies (harmonic, cm-1): 36, 114, 210, 258, 299, 356, 414, 431, 458, 509, 524, 686, 698, 735, 754, 817, 997, 1088, 1133, 1168, 1297, 1361, 1491, 1560, 1636, 1647, 2220, 3476, 3660, 3694
Zero-point energy: 201.7 kJ/mol
Entropy at 298.15 K (vibrations below 60 cm^-1 counted as 60): 369.8 J/(mol K)
Rotational constants (GHz): 7.008, 0.905, 0.802

12
C#CNc1n[nH]c(F)n1
C -2.980 0.013 -1.294
C -1.852 0.401 -1.133
N -0.592 0.831 -0.959
C 0.292 0.246 -0.086
N 0.006 -0.809 0.648
N 1.193 -0.990 1.316
C 2.052 -0.051 0.930
F 3.263 0.006 1.419
N 1.551 0.763 0.048
H -3.973 -0.332 -1.433
H -0.271 1.655 -1.433
H 1.311 -1.734 1.977

C#CNc1nnnn1[C@@](C)(C#N)c1ccc(C(C)=O)s1, C12H10N6OS

Frequencies (harmonic, cm-1): 22, 31, 39, 64, 78, 86, 96, 105, 123, 141, 148, 195, 213, 219, 277, 280, 305, 307, 319, 339, 365, 403, 415, 443, 474, 499, 512, 536, 539, 583, 604, 615, 642, 684, 692, 693, 734, 764, 791, 833, 844, 897, 919, 944, 992, 1046, 1047, 1056, 1076, 1095, 1099, 1109, 1137, 1207, 1252, 1256, 1277, 1298, 1349, 1364, 1399, 1415, 1424, 1476, 1485, 1487, 1494, 1504, 1554, 1576, 1632, 1740, 2226, 2293, 3049, 3067, 3122, 3159, 3170, 3172, 3211, 3228, 3473, 3592
Zero-point energy: 552.8 kJ/mol
Entropy at 298.15 K (vibrations below 60 cm^-1 counted as 60): 603.5 J/(mol K)
Rotational constants (GHz): 0.459, 0.235, 0.211

30
C#CNc1nnnn1[C@@](C)(C#N)c1ccc(C(C)=O)s1
C -1.232 3.421 -2.937
C -1.261 2.393 -2.315
N -1.279 1.222 -1.641
C -2.311 0.899 -0.803
N -3.391 1.608 -0.582
N -4.133 0.863 0.285
N -3.557 -0.238 0.588
N -2.370 -0.247 -0.090
C -1.460 -1.390 -0.057
C -1.906 -2.377 1.026
C -1.503 -2.068 -1.372
N -1.506 -2.606 -2.395
C -0.045 -0.909 0.190
C 1.073 -1.180 -0.559
C 2.234 -0.579 -0.011
C 1.968 0.130 1.132
C 2.885 0.903 1.996
C 4.334 0.955 1.596
O 2.457 1.463 2.985
S 0.302 0.074 1.554
H -1.218 4.332 -3.479
H -0.414 0.715 -1.546
H -1.206 -3.208 1.031
H -2.910 -2.736 0.824
H -1.894 -1.882 1.994
H 1.056 -1.782 -1.456
H 3.219 -0.665 -0.444
H 4.874 1.571 2.307
H 4.436 1.370 0.594
H 4.756 -0.050 1.585

C#COB(O)[C@@H](N/C(=N\O)NN)c1ncoc1OC, C8H12BN5O5

Frequencies (harmonic, cm-1): 21, 27, 30, 46, 52, 62, 70, 114, 141, 152, 161, 170, 182, 197, 235, 241, 265, 291, 317, 331, 363, 402, 423, 433, 452, 512, 522, 568, 577, 604, 624, 628, 649, 664, 675, 688, 705, 750, 799, 815, 839, 870, 940, 947, 988, 1013, 1027, 1053, 1070, 1121, 1137, 1156, 1184, 1197, 1217, 1230, 1252, 1298, 1322, 1331, 1348, 1360, 1379, 1397, 1438, 1482, 1496, 1504, 1515, 1545, 1556, 1701, 1716, 1745, 2232, 3042, 3081, 3125, 3171, 3280, 3461, 3475, 3537, 3557, 3574, 3778, 3856
Zero-point energy: 607.1 kJ/mol
Entropy at 298.15 K (vibrations below 60 cm^-1 counted as 60): 613.3 J/(mol K)
Rotational constants (GHz): 0.403, 0.319, 0.232

31
C#COB(O)[C@@H](N/C(=N\O)NN)c1ncoc1OC
C 0.699 -4.475 -2.638
C 0.433 -3.690 -1.767
O 0.135 -2.810 -0.852
B -0.296 -1.545 -1.259
O -0.420 -1.225 -2.561
C -0.605 -0.479 -0.143
N -0.665 -1.101 1.179
C -0.653 -0.272 2.288
N -1.457 0.696 2.536
O -2.475 0.767 1.551
N 0.336 -0.591 3.220
N 0.410 0.204 4.392
C 0.426 0.608 -0.205
N 1.699 0.447 0.348
C 2.299 1.562 0.102
O 1.560 2.472 -0.567
C 0.353 1.841 -0.749
O -0.617 2.513 -1.358
C -0.450 2.595 -2.782
H 0.946 -5.208 -3.363
H -0.178 -1.944 -3.156
H -1.568 -0.021 -0.369
H -0.001 -1.853 1.288
H -2.994 1.508 1.868
H 1.241 -0.617 2.770
H 0.022 1.118 4.181
H -0.212 -0.216 5.069
H 3.301 1.848 0.366
H -0.413 1.593 -3.207
H -1.316 3.130 -3.155
H 0.458 3.143 -3.025

C#COB(O)[C@@]1(C(C)=O)CCS[C@@H](C=C)N1, C10H14BNO3S

Frequencies (harmonic, cm-1): 40, 57, 64, 72, 84, 98, 115, 149, 169, 173, 190, 235, 268, 288, 315, 321, 350, 383, 401, 426, 436, 483, 519, 545, 565, 579, 593, 634, 655, 683, 704, 709, 756, 804, 858, 893, 908, 919, 956, 973, 976, 1014, 1017, 1026, 1048, 1083, 1120, 1134, 1168, 1181, 1196, 1225, 1266, 1281, 1311, 1326, 1338, 1351, 1384, 1396, 1452, 1464, 1467, 1472, 1487, 1491, 1503, 1693, 1750, 2243, 3020, 3036, 3044, 3048, 3094, 3110, 3126, 3148, 3166, 3168, 3243, 3454, 3480, 3678
Zero-point energy: 616.4 kJ/mol
Entropy at 298.15 K (vibrations below 60 cm^-1 counted as 60): 554.5 J/(mol K)
Rotational constants (GHz): 0.795, 0.297, 0.289

30
C#COB(O)[C@@]1(C(C)=O)CCS[C@@H](C=C)N1
C -2.695 1.581 -4.293
C -1.953 1.104 -3.479
O -1.097 0.551 -2.657
B -1.202 0.713 -1.287
O -2.199 1.425 -0.752
C -0.061 0.094 -0.356
C 0.287 -1.333 -0.797
C 1.175 -1.536 -1.995
O -0.180 -2.275 -0.191
C 1.128 1.070 -0.483
C 2.238 0.801 0.521
S 1.640 1.000 2.212
C 0.310 -0.222 2.086
C -0.438 -0.234 3.379
C -0.514 -1.308 4.162
N -0.624 0.115 1.005
H -3.365 2.010 -4.993
H -2.069 1.430 0.209
H 0.872 -0.894 -2.820
H 2.203 -1.279 -1.734
H 1.133 -2.579 -2.292
H 1.520 1.017 -1.499
H 0.764 2.087 -0.324
H 2.650 -0.204 0.405
H 3.050 1.515 0.395
H 0.777 -1.198 1.921
H -0.934 0.692 3.646
H -1.065 -1.287 5.090
H -0.024 -2.233 3.890
H -1.326 -0.621 1.033